Geometry, calculated (isolated molecules, Å, at the energy minimum)

24
C7H11NO4S
H 2.7907 -0.9446 -1.5232
O -3.0813 0.7252 1.2681
H 3.4387 0.5549 -0.8116
C 0.0636 -0.0268 -2.3111
H -2.2636 -1.2723 2.4803
S 1.5264 0.9769 -2.0218
H 0.3931 -0.8907 -2.8862
H -2.0930 1.1132 -1.0620
H -1.3925 -1.9798 1.0996
H -0.1646 -1.2050 -0.4716
C -2.2002 0.0229 0.8101
N -0.3460 0.4039 3.1253
C -1.5752 -1.0702 1.6630
H 0.4939 0.8629 3.4280
H -1.2317 0.8426 3.3023
C -0.2400 -0.5784 2.2027
O 0.8271 -1.0253 1.8196
H 2.0296 -0.2387 -0.0509
O 1.1210 2.1283 -1.2712
C -0.6091 -0.3954 -1.0370
H -0.5530 0.6146 -2.9402
C -1.6488 0.2796 -0.5329
C 2.5400 -0.0316 -0.9894
O 2.1752 1.1339 -3.2900
SMILES: CS(=O)(=O)C/C=C/C(=O)CC(N)=O